Reaction enthalpies from bond strengths, computed (isolated molecules, 298.15 K, bond dissociation enthalpies in kcal/mol, ±0.5 kcal/mol):

O=C(F)Cc1cccs1 + hydrogen chloride (Cl) -> 2-chlorothiophene (Clc1cccs1) + CC(=O)F
Broken: C-C in O=C(F)Cc1cccs1 102.0, Cl-H in hydrogen chloride (Cl) 103.0
Formed: C-Cl in 2-chlorothiophene (Clc1cccs1) 97.8, C-H in CC(=O)F 98.7
ΔH = 205.0 - 196.5 = 8.5 kcal/mol